Calculated conformers of CCO[C@@H]1CSC[C@H]1C(=O)OCC#N (gas phase, atoms numbered as in the SMILES, hydrogens last, machine-learned potential, ±0.4 kJ/mol)

conformer,shape,relative energy (kJ/mol)
1,C1-C2-O3-C4 -173°; C2-O3-C4-C5 -79°; C7-C8-C9-O10 49°; C8-C9-O11-C12 -171°; C9-O11-C12-C13 76°,0.0
2,C1-C2-O3-C4 -177°; C2-O3-C4-C5 -76°; C7-C8-C9-O10 69°; C8-C9-O11-C12 179°; C9-O11-C12-C13 -79°,1.9
3,C1-C2-O3-C4 -179°; C2-O3-C4-C5 -159°; C7-C8-C9-O10 129°; C8-C9-O11-C12 -179°; C9-O11-C12-C13 79°,2.3
4,C1-C2-O3-C4 -176°; C2-O3-C4-C5 -77°; C7-C8-C9-O10 68°; C8-C9-O11-C12 -180°; C9-O11-C12-C13 -177°,3.0